# Enthalpies of isomers, calculated (gas phase, 298.15 K)

## C10H14O (±2 kJ/mol)

| isomer | enthalpy above the lowest of these (kJ/mol) |
| --- | --- |
| CC[C@H](O)Cc1ccccc1 | 0 |
| C=C(C)C(=C)/C=C/CC(C)=O | 156 |
| CCCOc1cccc(C)c1 | 29 |

## C10H10FNO2 (±1 kJ/mol)

| isomer | enthalpy above the lowest of these (kJ/mol) |
| --- | --- |
| N#C[C@H](O)[C@@H](O)Cc1ccc(F)cc1 | 0 |
| N#C[C@H](O)[C@H](O)Cc1ccc(F)cc1 | 2 |

## C8H13NO3 (±0.9 kJ/mol)

| isomer | enthalpy above the lowest of these (kJ/mol) |
| --- | --- |
| CC[C@H]1C[C@@H]([N+](=O)[O-])CCC1=O | 2 |
| CC[C@H]1C[C@H]([N+](=O)[O-])CCC1=O | 0 |

## C5H9NO3 (±0.8 kJ/mol)

| isomer | enthalpy above the lowest of these (kJ/mol) |
| --- | --- |
| CC[C@H](O)/C=C/[N+](=O)[O-] | 0 |
| CC[C@H](O)/C=C\[N+](=O)[O-] | 7 |

## C10H17F3O2Si (±1.1 kJ/mol)

| isomer | enthalpy above the lowest of these (kJ/mol) |
| --- | --- |
| C=C[C@H](OC/C=C/[Si](C)(C)C)OC(F)(F)F | 0 |
| C=C[C@H](OC/C=C\[Si](C)(C)C)OC(F)(F)F | 10 |

## C9H16S2 (±2 kJ/mol)

| isomer | enthalpy above the lowest of these (kJ/mol) |
| --- | --- |
| C1CC[C@H]2CCS[C@@H]2CSC1 | 46 |
| CC#CCSSCC(C)(C)C | 173 |
| C1CC[C@H]2CSSCC[C@@H]2C1 | 4 |
| C[C@H]1C[C@H]2CSCC[C@@H]2CS1 | 0 |
| CS[C@H]1CCS[C@H]2CCC[C@H]12 | 33 |
| C=C(C)CSSCC1CCC1 | 156 |
| C1CC[C@H]2CCSC[C@@H]2SC1 | 33 |

## C4H9N3O2 (±1.7 kJ/mol)

| isomer | enthalpy above the lowest of these (kJ/mol) |
| --- | --- |
| CNC(=O)NNC(C)=O | 0 |
| NN[C@H]1OCN[C@@H]1C=O | 185 |

## C8H16OS (±1.9 kJ/mol)

| isomer | enthalpy above the lowest of these (kJ/mol) |
| --- | --- |
| CO[C@H]1CCCC[C@@H]1SC | 40 |
| CS/C=C\[C@H](O)C(C)(C)C | 59 |
| CS/C=C/OCC(C)(C)C | 88 |
| C[S@](=O)/C=C/CC(C)(C)C | 114 |
| CSCC(=O)CC(C)(C)C | 0 |
| CSCO/C=C/C(C)(C)C | 99 |
| C=C[C@H]([S@](C)=O)C(C)(C)C | 121 |
| CO[C@H]1C[C@H](S)CC[C@H]1C | 22 |
| C/C(=C\C(C)(C)C)[S@](C)=O | 116 |
| CS/C=C(\O)CC(C)(C)C | 26 |
| CS[C@H]1CCCC[C@@H]1CO | 1 |
| COCCC(=S)C(C)(C)C | 98 |